Computed positions (Å) and forces (eV/Å, ±0.009), distorted molecules. Atoms in the order of the SMILES, hydrogens last

C[S@](=O)NC(=S)Nc1cccs1:

Energy above the relaxed shape: 6.289 eV

C1: at (0.706, 3.255, -1.358); force (0.362, -1.910, 3.037)
S2: at (-0.577, 2.737, 0.170); force (0.214, -2.141, -6.079)
O3: at (0.290, 2.955, 1.232); force (2.563, 0.847, 5.144)
N4: at (-0.321, 0.949, -0.203); force (-9.080, 8.531, -12.014)
C5: at (-1.282, 0.208, -1.048); force (3.556, 10.889, 2.741)
S6: at (-2.143, 1.094, -2.052); force (-1.953, 0.848, -2.080)
N7: at (-1.147, -0.960, -0.840); force (-2.559, -14.768, -1.555)
C8: at (-0.423, -1.765, 0.146); force (0.511, 1.843, -7.223)
C9: at (-0.606, -1.908, 1.439); force (-8.114, 5.671, -2.756)
C10: at (0.372, -2.467, 1.947); force (9.339, -6.955, 7.964)
C11: at (1.299, -2.978, 1.086); force (0.079, 0.783, -0.706)
S12: at (1.118, -2.504, -0.517); force (-3.092, 1.163, 1.093)
H13: at (0.096, 2.879, -2.115); force (-0.194, -0.654, -1.832)
H14: at (0.734, 4.317, -1.327); force (0.305, 0.761, 0.023)
H15: at (1.729, 2.682, -1.097); force (-2.666, 1.382, -0.627)
H16: at (0.070, 0.538, 0.396); force (7.266, -7.415, 11.393)
H17: at (-1.793, -1.610, -1.677); force (2.374, 2.314, 3.288)
H18: at (-1.428, -1.387, 1.888); force (-0.278, -0.111, 0.438)
H19: at (0.568, -2.707, 3.049); force (-0.717, 0.474, -1.649)
H20: at (2.124, -3.563, 1.173); force (2.082, -1.547, 1.401)

[SiH3]C1C=C1:

Energy above the relaxed shape: 0.674 eV

Si1: at (-0.190, 0.629, 1.305); force (1.877, 0.804, -1.368)
C2: at (0.154, -0.640, -0.087); force (2.158, 0.778, 3.103)
C3: at (0.684, -0.083, -1.463); force (-2.925, -2.038, 0.694)
C4: at (-0.566, -0.630, -1.295); force (0.843, 1.685, -4.176)
H5: at (1.115, 0.940, 2.083); force (-0.930, -0.193, -0.549)
H6: at (-0.665, 1.915, 0.606); force (0.168, -0.812, 0.584)
H7: at (-1.112, 0.085, 2.226); force (-1.029, -0.313, 0.914)
H8: at (0.607, -1.576, 0.290); force (-0.345, 0.161, -0.245)
H9: at (1.605, 0.198, -2.002); force (-1.115, -0.109, 0.432)
H10: at (-1.562, -0.802, -1.778); force (1.295, 0.039, 0.612)

O=[N+]([O-])N1CCN(O)CC1:

Energy above the relaxed shape: 0.616 eV

O1: at (-1.979, 2.373, -1.198); force (-0.007, 0.105, -0.051)
N2: at (-1.743, 1.898, -0.100); force (0.006, -0.184, -0.234)
O3: at (-2.163, 2.317, 0.965); force (-0.028, 0.022, 0.032)
N4: at (-0.971, 0.742, -0.064); force (-0.740, 0.287, 1.269)
C5: at (-0.411, 0.510, 1.316); force (7.380, -0.320, -7.225)
C6: at (0.318, -0.869, 1.195); force (-0.866, 0.317, 0.858)
N7: at (1.257, -0.942, 0.084); force (-0.207, 0.442, -0.029)
O8: at (1.774, -2.283, 0.094); force (-0.086, 0.044, 0.066)
C9: at (0.522, -0.807, -1.166); force (0.019, 0.008, -0.021)
C10: at (-0.110, 0.568, -1.232); force (0.210, -0.080, 0.366)
H11: at (0.434, 1.272, 1.414); force (-1.243, -0.662, 0.442)
H12: at (-1.072, 0.549, 2.003); force (-4.527, 0.240, 4.491)
H13: at (-0.450, -1.646, 1.102); force (0.076, -0.120, -0.011)
H14: at (0.865, -1.028, 2.121); force (0.047, -0.106, -0.010)
H15: at (2.720, -2.145, 0.179); force (0.006, 0.017, 0.012)
H16: at (-0.247, -1.584, -1.247); force (0.002, -0.004, 0.002)
H17: at (1.222, -0.919, -1.991); force (0.000, -0.008, -0.002)
H18: at (-0.717, 0.656, -2.126); force (-0.042, 0.012, 0.052)
H19: at (0.663, 1.343, -1.252); force (0.000, -0.009, -0.007)

C[Si](C)(C)CCCBr:

Energy above the relaxed shape: 8.867 eV

C1: at (-2.562, 0.848, -0.628); force (13.134, 6.489, 7.071)
Si2: at (-0.971, -0.254, -0.336); force (-3.945, 3.094, -2.914)
C3: at (-0.665, -0.919, -2.018); force (2.294, 4.906, 1.714)
C4: at (-1.310, -1.469, 0.821); force (-4.951, -4.829, 4.374)
C5: at (0.252, 0.856, 0.360); force (6.264, 1.775, 1.328)
C6: at (1.770, -0.027, 0.622); force (1.721, 19.038, -6.453)
C7: at (2.983, 0.892, 1.086); force (-5.691, 3.596, -0.538)
Br8: at (4.632, 0.118, 1.342); force (1.071, -0.558, -0.066)
H9: at (-2.821, 1.347, 0.475); force (0.811, -1.064, -2.366)
H10: at (-2.272, 1.776, -1.215); force (-0.146, -1.031, 0.519)
H11: at (-3.363, 0.619, -0.884); force (-12.582, -4.657, -4.585)
H12: at (-1.229, -1.597, -2.432); force (-4.194, -2.745, -2.284)
H13: at (-0.320, -0.090, -2.654); force (-0.614, -0.360, -0.170)
H14: at (0.147, -1.495, -1.928); force (3.943, -2.088, 0.442)
H15: at (-1.701, -1.103, 1.958); force (1.511, -0.995, -3.118)
H16: at (-0.474, -2.153, 0.839); force (0.347, -0.289, 0.785)
H17: at (-2.313, -2.362, 0.518); force (2.928, 2.946, 0.583)
H18: at (0.142, 1.324, 1.461); force (-0.352, -0.669, -2.839)
H19: at (0.757, 1.604, -0.454); force (-1.821, -1.097, 2.091)
H20: at (1.609, -0.714, 1.046); force (-3.785, -16.225, 11.952)
H21: at (1.990, -0.392, -0.233); force (1.624, -1.936, -6.406)
H22: at (2.533, 1.302, 2.089); force (1.553, -0.355, -1.658)
H23: at (2.905, 1.891, 0.251); force (0.882, -2.947, 2.537)